## Proton affinities, computed (isolated molecules, 298.15 K, ±2 kJ/mol)

### O=CCCC(=O)B(O)O

ion formed	atom	proton affinity (kJ/mol)
O=CCCC(=[OH+])B(O)O	O	877.7
O=CCCC(=O)B(O)[OH2+]	O	784.7

### O=CCCC(=O)Br

ion formed	atom	proton affinity (kJ/mol)
O=C(Br)CCC=[OH+]	O	804.3

### O=CCCC(=O)C(F)F

ion formed	atom	proton affinity (kJ/mol)
O=C(CCC=[OH+])C(F)F	O	818.7

### O=CCCC(=O)C=O

ion formed	atom	proton affinity (kJ/mol)
O=CCCC(=[OH+])C=O	O	829.0
O=CC(=O)CCC=[OH+]	O	818.5